Bond dissociation enthalpies of [N-]=[N+]=CC(=O)Cc1cccs1 (calculated, isolated molecules, 298.15 K, ±0.5 kcal/mol):

{"bond": "C-H", "radicals_formed": "[N-]=[N+]=CC(=O)Cc1cc[c]s1 + hydrogen atom, [H]", "bond_dissociation_enthalpy_kcal_per_mol": 117.8}
{"bond": "C-H", "radicals_formed": "[N-]=[N+]=CC(=O)Cc1c[c]cs1 + hydrogen atom, [H]", "bond_dissociation_enthalpy_kcal_per_mol": 115.6}
{"bond": "C-H", "radicals_formed": "[N-]=[N+]=CC(=O)Cc1[c]ccs1 + hydrogen atom, [H]", "bond_dissociation_enthalpy_kcal_per_mol": 115.5}
{"bond": "C-H", "radicals_formed": "[N-]=[N+]=[C]C(=O)Cc1cccs1 + hydrogen atom, [H]", "bond_dissociation_enthalpy_kcal_per_mol": 105.1}
{"bond": "C-C", "radicals_formed": "[CH2]C(=O)C=[N+]=[N-] + [c]1cccs1", "bond_dissociation_enthalpy_kcal_per_mol": 102.9}
{"bond": "C-C", "radicals_formed": "[CH]=[N+]=[N-] + O=[C]Cc1cccs1", "bond_dissociation_enthalpy_kcal_per_mol": 90.3}
{"bond": "C-H", "radicals_formed": "[N-]=[N+]=CC(=O)[CH]c1cccs1 + hydrogen atom, [H]", "bond_dissociation_enthalpy_kcal_per_mol": 80.4}
{"bond": "C-C", "radicals_formed": "[N-]=[N+]=C[C]=O + [CH2]c1cccs1", "bond_dissociation_enthalpy_kcal_per_mol": 68.9}